Distorted molecules, calculated positions (nm) and forces (kJ/mol/nm, ±9). Atoms in the order of the SMILES, hydrogens last

# CC[C@@H]1CC[C@@H](F)C1=O

Energy above the relaxed shape: 13.8 kJ/mol

C1: at (-0.0162, 0.2617, -0.0509); force (13, -7, 20)
C2: at (-0.0901, 0.1290, -0.0598); force (0, -41, -115)
C3: at (-0.0305, 0.0229, 0.0312); force (44, -1115, -3012)
C4: at (0.1117, -0.0245, -0.0015); force (-20, -12, -83)
C5: at (0.1193, -0.1657, 0.0580); force (19, -7, 8)
C6: at (-0.0155, -0.2241, 0.0208); force (-5, -25, -21)
F7: at (-0.0544, -0.3299, 0.0992); force (2, -4, 5)
C8: at (-0.1118, -0.1058, 0.0333); force (36, -32, -85)
O9: at (-0.2312, -0.1150, 0.0441); force (-30, 4, 18)
H10: at (-0.0622, 0.3366, -0.1152); force (-3, 6, 0)
H11: at (0.0879, 0.2514, -0.0813); force (-3, -5, -1)
H12: at (-0.0175, 0.2998, 0.0513); force (-1, 11, -3)
H13: at (-0.0882, 0.0922, -0.1628); force (-12, 19, 9)
H14: at (-0.1950, 0.1419, -0.0332); force (1, 8, 3)
H15: at (-0.0322, 0.0567, 0.1263); force (-47, 1182, 3224)
H16: at (0.1247, -0.0289, -0.1100); force (14, -2, 6)
H17: at (0.1887, 0.0413, 0.0380); force (5, 4, 9)
H18: at (0.1257, -0.1606, 0.1668); force (0, -2, 2)
H19: at (0.2030, -0.2244, 0.0211); force (-11, 8, 4)
H20: at (-0.0162, -0.2575, -0.0836); force (0, 11, 12)

# CP(C)(=O)CCl

Energy above the relaxed shape: 543.7 kJ/mol

C1: at (-0.0760, 0.0349, 0.1369); force (-1357, 4031, 1021)
P2: at (-0.0533, -0.0331, -0.0230); force (2792, 8139, -213)
C3: at (0.0414, 0.1325, -0.0997); force (-13967, -11431, -7657)
O4: at (-0.1729, -0.0739, -0.0860); force (-3455, -1581, -1914)
C5: at (0.0647, -0.1520, -0.0250); force (2752, 3456, 6514)
Cl6: at (0.2263, -0.0962, 0.0642); force (-1030, -41, -1126)
H7: at (-0.1144, -0.0464, 0.1875); force (-1018, -1333, 1967)
H8: at (0.0028, 0.0879, 0.1930); force (329, -975, -559)
H9: at (-0.1574, 0.1310, 0.1438); force (1618, -2937, -875)
H10: at (0.0546, 0.0985, -0.2049); force (403, -238, 275)
H11: at (0.1172, 0.1438, -0.0699); force (17523, 3462, 7777)
H12: at (-0.0253, 0.1948, -0.1204); force (-5159, 5776, -292)
H13: at (0.0462, -0.2173, 0.0476); force (-1328, -3248, 2230)
H14: at (0.0849, -0.1881, -0.1084); force (1897, -3080, -7148)

# C=C[C@@H](CF)N/C=C\CC(C)=O

Energy above the relaxed shape: 664.0 kJ/mol

C1: at (-0.0589, -0.3260, 0.0812); force (3891, 2468, -1850)
C2: at (-0.0705, -0.2024, 0.0094); force (-6526, -4489, 4949)
C3: at (-0.0362, -0.1766, -0.1223); force (256, 8435, 2434)
C4: at (-0.1216, -0.1678, -0.2352); force (-1734, -3274, 1595)
F5: at (-0.2279, -0.0914, -0.2251); force (-1928, 1447, 394)
N6: at (0.0238, -0.0261, -0.1090); force (-1763, 123, -971)
C7: at (0.1487, -0.0075, -0.0475); force (-1883, 571, 1422)
C8: at (0.1811, 0.1085, 0.0134); force (1414, -624, 544)
C9: at (0.1049, 0.2348, 0.0088); force (370, -2267, 1579)
C10: at (-0.0186, 0.2327, 0.0878); force (1894, 1736, -2344)
C11: at (-0.0380, 0.2835, 0.2110); force (8463, 1841, 6293)
O12: at (-0.1212, 0.2098, 0.0381); force (-5233, -2877, -4231)
H13: at (-0.1119, -0.3455, 0.1789); force (896, 158, -1332)
H14: at (0.0508, -0.3683, 0.0490); force (-2793, -162, 1272)
H15: at (-0.1762, -0.1660, 0.0402); force (1796, 600, -515)
H16: at (0.0417, -0.2218, -0.1505); force (5810, -3919, -2188)
H17: at (-0.1461, -0.2721, -0.2351); force (-1161, -867, -1276)
H18: at (-0.0651, -0.1411, -0.3126); force (1976, 985, -3245)
H19: at (-0.0592, 0.0499, -0.1079); force (2867, -2026, 510)
H20: at (0.2069, -0.0960, -0.0193); force (-262, 171, -707)
H21: at (0.2717, 0.1159, 0.0731); force (49, -467, -310)
H22: at (0.0864, 0.2539, -0.0869); force (-1746, 499, -4018)
H23: at (0.1678, 0.3121, 0.0271); force (1805, 2274, 1573)
H24: at (-0.0053, 0.3807, 0.2455); force (-399, 785, -904)
H25: at (0.0795, 0.2405, 0.2678); force (-2591, 629, -835)
H26: at (-0.1002, 0.2437, 0.2759); force (-3473, -1752, 2157)

# C=C[C@@H](CF)N/C=C/c1cccs1

Energy above the relaxed shape: 191.7 kJ/mol

C1: at (-0.0738, -0.3148, 0.1380); force (-6779, -779, 2221)
C2: at (-0.0970, -0.2593, 0.0243); force (-3378, 307, -2107)
C3: at (0.0046, -0.2255, -0.0708); force (3281, 1421, -599)
C4: at (0.0058, -0.3198, -0.1888); force (361, 1479, 61)
F5: at (0.1007, -0.2805, -0.2805); force (782, 294, -271)
N6: at (-0.0187, -0.0884, -0.1252); force (1183, -2201, -3196)
C7: at (-0.0136, 0.0101, -0.0389); force (580, 4770, 3503)
C8: at (0.0337, 0.1424, -0.0535); force (121, -3683, -3955)
C9: at (0.0259, 0.2525, 0.0341); force (644, 360, -285)
C10: at (0.0780, 0.3778, 0.0126); force (-680, 155, 869)
C11: at (0.0514, 0.4648, 0.1272); force (3817, 2376, -5809)
C12: at (-0.0005, 0.4058, 0.2247); force (-4306, -3160, 6008)
S13: at (-0.0420, 0.2336, 0.1892); force (52, 1576, 857)
H14: at (-0.1616, -0.3445, 0.2108); force (1634, 563, -1684)
H15: at (0.0123, -0.3288, 0.1784); force (5392, -762, 2036)
H16: at (-0.2037, -0.2464, -0.0161); force (1501, -113, 805)
H17: at (0.1090, -0.2281, -0.0179); force (-1496, -53, -885)
H18: at (-0.0850, -0.3050, -0.2402); force (-1377, -459, -408)
H19: at (0.0291, -0.4182, -0.1618); force (-52, -1361, 468)
H20: at (0.0371, -0.0706, -0.2133); force (-900, -395, 1323)
H21: at (-0.0495, -0.0157, 0.0617); force (-72, 9, -355)
H22: at (0.0763, 0.1557, -0.1623); force (-653, 339, 2101)
H23: at (0.1297, 0.4086, -0.0767); force (-39, -56, -90)
H24: at (0.0902, 0.5662, 0.1246); force (-399, -6, 216)
H25: at (-0.0454, 0.4511, 0.3166); force (784, -622, -829)

# N#Cc1cccc(B(O)O)c1

Energy above the relaxed shape: 277.0 kJ/mol

N1: at (-0.0500, -0.2851, 0.3189); force (-62, 158, -58)
C2: at (-0.0529, -0.1967, 0.2440); force (428, -116, -452)
C3: at (-0.0571, -0.0871, 0.1515); force (-4669, 1169, 4972)
C4: at (-0.1465, 0.0181, 0.1728); force (-1087, 300, 1135)
C5: at (-0.1500, 0.1239, 0.0830); force (-83, 71, 41)
C6: at (-0.0652, 0.1246, -0.0272); force (-328, 1437, -856)
C7: at (0.0250, 0.0200, -0.0498); force (-1189, 5627, -3517)
B8: at (0.1200, 0.0211, -0.1737); force (300, -464, 36)
O9: at (0.1101, 0.1260, -0.2603); force (-83, 2, 114)
O10: at (0.2070, -0.0831, -0.1876); force (-125, 120, 41)
C11: at (0.0075, -0.0615, 0.0456); force (9398, -11186, -2081)
H12: at (-0.2118, 0.0160, 0.2589); force (-129, 164, 18)
H13: at (-0.2188, 0.2056, 0.0992); force (14, -17, -9)
H14: at (-0.0684, 0.2071, -0.0969); force (-136, 160, 32)
H15: at (0.1699, 0.1237, -0.3351); force (-29, -18, 56)
H16: at (0.2637, -0.0801, -0.2646); force (8, 0, -7)
H17: at (0.0969, -0.1679, 0.0260); force (-2226, 2595, 536)

# S/C=C\[C@@H]1C[C@@H]1CCl

Energy above the relaxed shape: 37.4 kJ/mol

S1: at (0.2878, -0.1329, 0.0656); force (842, -743, -224)
C2: at (0.2081, 0.0110, 0.1084); force (-2442, 758, 732)
C3: at (0.0727, 0.0368, 0.1073); force (2019, -981, -1019)
C4: at (-0.0257, -0.0604, 0.0505); force (-274, -566, 1888)
C5: at (-0.0225, -0.0980, -0.0965); force (-312, -216, 753)
C6: at (-0.1305, -0.0103, -0.0426); force (533, 811, 192)
C7: at (-0.1384, 0.1328, -0.0833); force (1908, 265, 168)
Cl8: at (-0.2156, 0.2436, 0.0338); force (28, -207, 250)
H9: at (0.1825, -0.2009, 0.0230); force (-312, -156, -120)
H10: at (0.2736, 0.0799, 0.1576); force (297, 446, -56)
H11: at (0.0420, 0.1354, 0.1351); force (-299, 311, 344)
H12: at (-0.0599, -0.1375, 0.1298); force (505, 1039, -1585)
H13: at (-0.0493, -0.1985, -0.1243); force (53, -53, -126)
H14: at (0.0525, -0.0490, -0.1525); force (693, 198, -559)
H15: at (-0.2229, -0.0549, -0.0335); force (-1801, -915, 221)
H16: at (-0.1973, 0.1424, -0.1709); force (-276, 144, -875)
H17: at (-0.0333, 0.1702, -0.0996); force (-1161, -139, 17)